Calculated conformers (isolated molecules, atoms numbered as in the SMILES, hydrogens last, machine-learned potential, ±0.004 eV)

CN(C)CSCC(N)=O:

conformer	shape	ΔE (eV)
1	C1-N2-C4-S5 169°; N2-C4-S5-C6 -75°; C4-S5-C6-C7 95°; S5-C6-C7-N8 -64°; C6-C7-N8-H20 14°; hydrogen bond N8-H···N2 1.99 Å	0.000
2	C1-N2-C4-S5 -64°; N2-C4-S5-C6 93°; C4-S5-C6-C7 61°; S5-C6-C7-N8 36°; C6-C7-N8-H20 -179°	0.029
3	C1-N2-C4-S5 -163°; N2-C4-S5-C6 64°; C4-S5-C6-C7 72°; S5-C6-C7-N8 25°; C6-C7-N8-H20 178°	0.047
4	C1-N2-C4-S5 -175°; N2-C4-S5-C6 49°; C4-S5-C6-C7 60°; S5-C6-C7-N8 -89°; C6-C7-N8-H20 175°; hydrogen bond N8-H···N2 2.19 Å	0.058
5	C1-N2-C4-S5 157°; N2-C4-S5-C6 -63°; C4-S5-C6-C7 -70°; S5-C6-C7-N8 -89°; C6-C7-N8-H20 17°	0.074

CP(C)CC[C@H](Br)OC(F)(F)F:

conformer	shape	ΔE (eV)
1	C1-P2-C4-C5 80°; P2-C4-C5-C6 68°; C4-C5-C6-Br7 -172°; C5-C6-O8-C9 -144°; C6-O8-C9-F10 -56°	0.000
2	C1-P2-C4-C5 73°; P2-C4-C5-C6 175°; C4-C5-C6-Br7 -174°; C5-C6-O8-C9 -143°; C6-O8-C9-F10 -178°	0.004
3	C1-P2-C4-C5 -178°; P2-C4-C5-C6 -60°; C4-C5-C6-Br7 -62°; C5-C6-O8-C9 -143°; C6-O8-C9-F10 62°	0.007
4	C1-P2-C4-C5 -179°; P2-C4-C5-C6 177°; C4-C5-C6-Br7 63°; C5-C6-O8-C9 -145°; C6-O8-C9-F10 -60°	0.020
5	C1-P2-C4-C5 -52°; P2-C4-C5-C6 178°; C4-C5-C6-Br7 -174°; C5-C6-O8-C9 -144°; C6-O8-C9-F10 -178°	0.038